# Geometry and vibrations, computed (gas phase, Å, at the energy minimum)

## O[C@H]1CCCc2ccccc21, C10H12O

23
C10H12O
H 0.5946 -0.5686 -3.8298
O 2.3307 0.3763 0.9067
C 1.3232 -0.6310 0.7579
C -1.5407 0.5539 -1.4525
H 1.8135 -1.5974 0.6022
H 0.2784 1.4681 2.0635
C -0.3444 0.5780 2.1604
H -2.1346 -0.2197 1.2857
C 0.4492 -0.3366 -0.4376
C -1.0457 0.2665 -2.7163
H 2.6130 0.6453 0.0303
H -0.0674 -1.5597 2.0906
C 0.2032 -0.3330 -2.8505
C 0.5434 -0.6535 2.0575
H -1.6308 0.5060 -3.5930
H -0.8292 0.6218 3.1353
C -1.3939 0.5537 1.0584
H -1.9377 1.4985 1.0189
H -2.5140 1.0174 -1.3501
C -0.8074 0.2610 -0.3007
H 1.9046 -1.1138 -1.8065
C 0.9376 -0.6331 -1.7126
H 1.2544 -0.7000 2.8822

Harmonic vibrations (cm^-1): 86, 118, 204, 226, 264, 326, 357, 374, 433, 478, 522, 554, 591, 663, 732, 750, 788, 825, 863, 888, 896, 940, 968, 988, 1000, 1021, 1057, 1090, 1110, 1138, 1173, 1179, 1190, 1219, 1226, 1260, 1281, 1310, 1332, 1358, 1377, 1385, 1396, 1430, 1478, 1488, 1493, 1503, 1530, 1628, 1654, 3008, 3014, 3037, 3052, 3074, 3096, 3102, 3157, 3169, 3190, 3205, 3838
Zero-point energy: 124.5 kcal/mol
Entropy at 298.15 K (vibrations below 60 cm^-1 counted as 60): 388.5 J/(mol K)
Rotational constants (GHz): 1.974, 1.005, 0.727

## O[C@H]1CCCc2nsnc2S1, C6H8N2OS2

19
C6H8N2OS2
H 0.7493 1.9652 -0.7776
S -2.1479 -2.4705 1.8765
C 0.3653 0.4113 1.5616
C -0.0376 0.1859 -1.6354
H -0.7293 0.2348 -3.4434
H 2.3110 0.8840 0.8217
O -0.0518 0.6974 -2.9426
N -0.8639 -1.5767 2.3363
H 0.1435 -0.8931 -1.6242
C 1.4373 0.3350 0.4685
S -1.7362 0.4302 -0.9613
H 0.8278 0.2797 2.5375
C -1.6649 -0.6966 0.3776
H 1.9279 0.9036 -1.5362
C 1.0512 0.9221 -0.8851
N -2.5312 -1.6885 0.5016
H -0.0985 1.4009 1.5403
H 1.7548 -0.7036 0.3474
C -0.7067 -0.6212 1.4370

Harmonic vibrations (cm^-1): 70, 106, 193, 204, 266, 286, 312, 364, 385, 407, 424, 482, 519, 546, 607, 697, 752, 759, 826, 837, 871, 887, 931, 1016, 1067, 1094, 1104, 1125, 1159, 1224, 1262, 1296, 1314, 1339, 1362, 1367, 1392, 1404, 1430, 1474, 1485, 1495, 1517, 3020, 3033, 3040, 3042, 3084, 3095, 3115, 3816
Zero-point energy: 89.9 kcal/mol
Entropy at 298.15 K (vibrations below 60 cm^-1 counted as 60): 406.7 J/(mol K)
Rotational constants (GHz): 1.601, 0.641, 0.501

## O[C@H]1CCN(/C=N\c2ccccc2)CO1, C11H14N2O2

29
C11H14N2O2
C 1.8467 1.9694 1.5904
H 3.3962 3.0643 1.8324
H -0.7909 0.3233 0.1317
C 1.2600 -1.4106 0.0777
H -0.6045 0.7140 1.8320
C -3.2109 -0.7739 -2.1704
H 2.2384 -1.8395 0.2791
H 0.0255 -0.1533 -3.0042
C 1.8042 -0.3028 2.1212
C -0.0606 0.5409 0.9000
H 1.2679 1.6172 -0.4212
C -0.8244 -0.5546 -2.4698
N 0.8178 -0.6098 1.1181
H 1.3843 2.1975 2.5643
H 2.4650 -1.1506 2.2721
O 2.6916 2.9880 1.1843
H -3.8257 -2.0682 -0.5708
O 2.6235 0.7903 1.7548
C -2.1227 -0.2394 -2.8532
C -1.6936 -1.9470 -0.7045
H 1.2782 -0.0747 3.0542
H -2.2838 0.4206 -3.6942
H -4.2186 -0.5327 -2.4759
C 0.7768 1.7650 0.5413
C -2.9881 -1.6357 -1.1006
H -1.5152 -2.6150 0.1271
H 0.1524 2.6561 0.4812
N 0.7108 -1.7463 -1.0210
C -0.6003 -1.3924 -1.3761

Harmonic vibrations (cm^-1): 15, 50, 63, 72, 160, 196, 247, 276, 298, 336, 382, 413, 423, 437, 490, 505, 535, 565, 576, 627, 653, 707, 727, 783, 796, 839, 850, 875, 918, 920, 970, 982, 991, 998, 1016, 1044, 1051, 1056, 1082, 1094, 1112, 1139, 1169, 1186, 1195, 1225, 1236, 1280, 1283, 1306, 1311, 1350, 1352, 1375, 1394, 1421, 1423, 1466, 1472, 1482, 1485, 1505, 1518, 1527, 1623, 1645, 1718, 2939, 3015, 3040, 3060, 3118, 3125, 3146, 3178, 3180, 3183, 3194, 3198, 3209, 3832
Zero-point energy: 152.4 kcal/mol
Entropy at 298.15 K (vibrations below 60 cm^-1 counted as 60): 471.5 J/(mol K)
Rotational constants (GHz): 1.317, 0.342, 0.313

## O[C@H]1CCN[C@H]2CCCOCC[C@H]12, C10H19NO2

32
C10H19NO2
C 0.2160 0.5066 -0.3691
C -0.8158 -0.6333 -0.2282
O 0.8127 2.4382 -1.6105
C -0.3116 -1.4254 2.2089
H -0.9416 -0.5701 2.4501
C 1.1295 -1.2017 2.6676
H -1.1907 -2.5319 0.5825
C 1.7355 0.8657 1.6527
H -1.1452 1.9816 -1.1152
H -1.7428 -0.8797 -3.4558
H 0.4090 0.3364 -3.1419
C 0.4543 1.2758 0.9395
H 0.5200 -2.1990 0.3755
C -0.4250 -1.7687 0.7202
H 0.5557 2.3388 0.7173
H -0.7010 -2.2565 2.8006
H 1.1623 0.0655 -0.7022
C -1.5521 -0.3270 -2.5365
H -0.4112 1.1776 1.5952
H -2.5022 0.1203 -2.2299
H 1.1508 -0.6784 3.6311
O 1.9473 -0.5287 1.7355
C -0.5213 0.7697 -2.7661
H 2.5858 1.2441 1.0864
H -0.8794 1.4871 -3.5106
H 0.5637 3.0365 -2.3179
H -0.3514 -1.8011 -1.8238
H 1.7703 1.3066 2.6562
H 1.6079 -2.1716 2.8032
N -1.1533 -1.2686 -1.5036
C -0.2297 1.4773 -1.4584
H -1.7465 -0.1860 0.1474

Harmonic vibrations (cm^-1): 67, 91, 132, 160, 221, 245, 252, 267, 298, 323, 363, 401, 415, 423, 468, 478, 497, 518, 597, 614, 762, 781, 825, 866, 877, 885, 904, 942, 968, 994, 1020, 1034, 1040, 1080, 1099, 1100, 1105, 1132, 1146, 1160, 1177, 1183, 1195, 1216, 1250, 1260, 1268, 1282, 1306, 1313, 1325, 1332, 1348, 1360, 1374, 1380, 1392, 1395, 1400, 1404, 1407, 1426, 1438, 1484, 1487, 1490, 1497, 1499, 1504, 1505, 1524, 2956, 2977, 2993, 2995, 3016, 3021, 3024, 3029, 3043, 3055, 3069, 3075, 3084, 3089, 3092, 3096, 3108, 3491, 3837
Zero-point energy: 183.0 kcal/mol
Entropy at 298.15 K (vibrations below 60 cm^-1 counted as 60): 444.7 J/(mol K)
Rotational constants (GHz): 1.249, 0.633, 0.459